## Computed geometry and vibrations (isolated molecules, Å, at the energy minimum)

### COc1cccc(C(=O)C[N+](=O)[O-])c1, C9H9NO4

23
COc1cccc(C(=O)C[N+](=O)[O-])c1
H 1.89 2.44 -1.00
H 2.44 0.61 0.38
O -1.14 2.00 -0.62
H -1.68 -0.34 -0.26
H 1.52 2.79 0.72
C 0.34 0.26 0.02
C -0.02 1.66 -0.32
H -3.25 -3.55 0.03
C 0.89 -2.39 0.64
C -0.42 -2.00 0.31
H 1.08 -3.42 0.87
H -2.71 -2.24 -1.05
H 2.91 -1.75 0.92
O 0.12 4.71 0.22
H -3.07 -1.90 0.66
C 1.90 -1.45 0.66
C 1.11 2.69 -0.28
C 1.64 -0.11 0.35
O -1.34 -3.00 0.31
O 0.59 4.29 -1.86
N 0.57 4.01 -0.67
C -0.70 -0.68 0.00
C -2.67 -2.64 -0.03

Harmonic vibrations (cm^-1): 30, 51, 77, 98, 102, 148, 197, 215, 218, 282, 331, 422, 457, 468, 470, 516, 570, 577, 634, 670, 697, 712, 798, 841, 887, 900, 910, 966, 994, 1006, 1011, 1056, 1079, 1108, 1182, 1184, 1204, 1216, 1231, 1302, 1318, 1357, 1373, 1412, 1456, 1467, 1492, 1508, 1516, 1529, 1625, 1639, 1648, 1760, 3030, 3100, 3102, 3167, 3171, 3193, 3205, 3214, 3229
Zero-point energy: 456.5 kJ/mol
Entropy at 298.15 K (vibrations below 60 cm^-1 counted as 60): 473.2 J/(mol K)
Rotational constants (GHz): 1.576, 0.332, 0.287

### FC(F)(F)[SiH2]OCc1ccco1, C6H7F3O2Si

19
FC(F)(F)[SiH2]OCc1ccco1
Si -1.50 1.20 -0.45
H 1.49 -0.69 1.57
H -1.08 -1.54 1.03
C 2.22 -0.85 -1.61
H -1.25 -2.34 -0.53
C -1.58 1.76 1.40
O 0.90 -1.19 -1.60
C 0.50 -1.15 -0.30
C -0.93 -1.43 -0.04
H 3.66 -0.33 -0.08
H 2.69 -0.83 -2.58
C 1.54 -0.81 0.50
F -1.29 3.07 1.54
H -0.17 1.61 -0.93
H -2.59 1.89 -1.14
C 2.66 -0.61 -0.36
F -0.70 1.08 2.17
F -2.79 1.57 1.94
O -1.79 -0.39 -0.54

Harmonic vibrations (cm^-1): 26, 36, 52, 79, 87, 168, 191, 236, 305, 318, 418, 422, 501, 530, 610, 640, 644, 728, 736, 759, 771, 788, 839, 887, 892, 900, 937, 959, 994, 1036, 1102, 1110, 1124, 1134, 1186, 1249, 1255, 1266, 1308, 1403, 1428, 1507, 1544, 1643, 2282, 2318, 3068, 3122, 3261, 3271, 3293
Zero-point energy: 331.1 kJ/mol
Entropy at 298.15 K (vibrations below 60 cm^-1 counted as 60): 460.8 J/(mol K)
Rotational constants (GHz): 1.552, 0.494, 0.452

### OO[C@@H]1C[C@@H](F)CO1, C4H7FO3

15
OO[C@@H]1C[C@@H](F)CO1
H -1.52 -0.50 -1.22
O -0.00 0.77 -1.72
C 0.08 0.18 1.51
O 0.15 -0.00 -2.93
H 0.59 0.90 2.14
C -0.63 -0.07 -0.78
C 1.02 -0.67 0.67
F -0.66 -0.65 2.34
H 1.40 -1.53 1.21
H 1.85 -0.05 0.31
H -1.87 0.77 0.81
C -0.84 0.80 0.47
O 0.21 -1.13 -0.41
H 0.81 -0.65 -2.64
H -0.56 1.83 0.25

Harmonic vibrations (cm^-1): 53, 123, 200, 261, 330, 367, 401, 470, 601, 762, 803, 829, 879, 929, 941, 964, 994, 1038, 1091, 1115, 1153, 1238, 1267, 1296, 1324, 1363, 1374, 1389, 1405, 1414, 1472, 1504, 3038, 3091, 3113, 3126, 3151, 3157, 3732
Zero-point energy: 309.6 kJ/mol
Entropy at 298.15 K (vibrations below 60 cm^-1 counted as 60): 359.5 J/(mol K)
Rotational constants (GHz): 5.182, 1.318, 1.194